**Enthalpies of isomers (computed, gas phase, 298.15 K, machine-learned potential, ±1 kJ/mol)**

**C6H13NO**

| isomer | relative enthalpy (kJ/mol) |
| --- | --- |
| CO[C@@H]1C[C@H]1N(C)C | 0 |
| CO[C@@H]1C[C@@H]1N(C)C | 11 |

**C10H18BNO3S**

| isomer | relative enthalpy (kJ/mol) |
| --- | --- |
| OB(O)[C@@]12CC[C@@H]1C[C@@H]1CSCN[C@H]1CO2 | 0 |
| OB(O)[C@@]12CC[C@@H]1C[C@H]1CSCN[C@H]1CO2 | 25 |
| OB(O)[C@@]12CC[C@@H]1C[C@@H]1CSCN[C@@H]1CO2 | 36 |
| OB(O)[C@@]12CC[C@H]1C[C@@H]1CSCN[C@@H]1CO2 | 52 |

**C10H13NO3S**

| isomer | relative enthalpy (kJ/mol) |
| --- | --- |
| COc1ccc(/C(C[S@@](C)=O)=N/O)cc1 | 0 |
| COc1ccc(/C(C[S@@](C)=O)=N\O)cc1 | 13 |